# Bond strengths of O=CC1C2CCCC12 (calculated, isolated molecules, 298.15 K, ±0.5 kcal/mol)

bond	radicals formed	bond dissociation enthalpy (kcal/mol)
C-C	[CH]=O + [CH]1C2CCCC12	94.1
C-H	O=[C]C1C2CCCC12 + [H]	89.4
C-H	O=C[C]1C2CCCC12 + [H]	103.4
C-H	O=CC1[C]2CCCC21 + [H]	111.3
C-H	O=CC1C2[CH]CCC21 + [H]	96.1
C-H	O=CC1C2C[CH]CC12 + [H]	97.5